# Conformers (computed, isolated molecules, atoms numbered as in the SMILES, hydrogens last, from a machine-learned potential, ±0.4 kJ/mol)

## CS(=O)(=O)/C=C/[C@H]1C[C@@H]1OC(F)(F)F

conformer	shape	energy above the lowest (kJ/mol)
1	C1-S2-C5-C6 -114°; C5-C6-C7-C8 8°; C8-C9-O10-C11 -156°; C9-O10-C11-F12 -58°	0.00
2	C1-S2-C5-C6 -115°; C5-C6-C7-C8 0°; C8-C9-O10-C11 -156°; C9-O10-C11-F12 63°	0.01
3	C1-S2-C5-C6 114°; C5-C6-C7-C8 -84°; C8-C9-O10-C11 -155°; C9-O10-C11-F12 -57°	1.92
4	C1-S2-C5-C6 -113°; C5-C6-C7-C8 16°; C8-C9-O10-C11 86°; C9-O10-C11-F12 176°	2.04

## CS(=O)(=O)/C=C\[C@H]1C[C@@H]1OC(F)(F)F

conformer	shape	energy above the lowest (kJ/mol)
1	C1-S2-C5-C6 90°; C5-C6-C7-C8 150°; C8-C9-O10-C11 -154°; C9-O10-C11-F12 -176°	0.00
2	C1-S2-C5-C6 84°; C5-C6-C7-C8 149°; C8-C9-O10-C11 84°; C9-O10-C11-F12 -64°	4.39
3	C1-S2-C5-C6 79°; C5-C6-C7-C8 153°; C8-C9-O10-C11 85°; C9-O10-C11-F12 -65°	4.53
4	C1-S2-C5-C6 -106°; C5-C6-C7-C8 145°; C8-C9-O10-C11 -155°; C9-O10-C11-F12 -57°	4.90
5	C1-S2-C5-C6 -102°; C5-C6-C7-C8 143°; C8-C9-O10-C11 84°; C9-O10-C11-F12 -66°	6.04

## C=CCN(C)c1ncn[nH]1

conformer	shape	energy above the lowest (kJ/mol)
1	C1-C2-C3-N4 133°; C2-C3-N4-C5 147°; C3-N4-C6-N7 -155°	0.00
2	C1-C2-C3-N4 116°; C2-C3-N4-C5 -65°; C3-N4-C6-N7 19°	0.63
3	C1-C2-C3-N4 4°; C2-C3-N4-C5 -136°; C3-N4-C6-N7 153°	0.92
4	C1-C2-C3-N4 121°; C2-C3-N4-C5 -70°; C3-N4-C6-N7 -157°	4.52

## CC(=O)N[C@](N)(O)CC=O

conformer	shape	energy above the lowest (kJ/mol)
1	C1-C2-N4-C5 178°; C2-N4-C5-N6 167°; N4-C5-N6-H15 -84°; N4-C5-O7-H17 -48°; N4-C5-C8-C9 173°; hydrogen bond N6-H···O10 2.26 Å; hydrogen bond O7-H···O3 1.91 Å	0.00
2	C1-C2-N4-C5 -176°; C2-N4-C5-N6 72°; N4-C5-N6-H15 -170°; N4-C5-O7-H17 53°; N4-C5-C8-C9 -60°; hydrogen bond N4-H···O10 2.12 Å; hydrogen bond O7-H···O3 1.96 Å	0.31
3	C1-C2-N4-C5 168°; C2-N4-C5-N6 171°; N4-C5-N6-H15 -67°; N4-C5-O7-H17 -48°; N4-C5-C8-C9 -55°; hydrogen bond O7-H···O3 1.87 Å	3.76
4	C1-C2-N4-C5 177°; C2-N4-C5-N6 169°; N4-C5-N6-H15 -79°; N4-C5-O7-H17 -52°; N4-C5-C8-C9 -65°; hydrogen bond O7-H···O3 1.94 Å	3.86
5	C1-C2-N4-C5 173°; C2-N4-C5-N6 70°; N4-C5-N6-H15 53°; N4-C5-O7-H17 56°; N4-C5-C8-C9 59°; hydrogen bond N4-H···O10 2.19 Å; hydrogen bond O7-H···O3 2.03 Å	9.50

## C#Cc1ccc(C(=O)OC)cn1

conformer	shape	energy above the lowest (kJ/mol)
1	C5-C6-C7-O8 -1°; C6-C7-O9-C10 -180°	0.00
2	C5-C6-C7-O8 180°; C6-C7-O9-C10 -180°	1.22

## CO/C(CCC(C)=O)=N/CC=O

conformer	shape	energy above the lowest (kJ/mol)
1	C1-O2-C3-C4 179°; O2-C3-C4-C5 58°; C3-C4-C5-C6 69°; C4-C5-C6-C7 -167°; C3-N9-C10-C11 -73°	0.00
2	C1-O2-C3-C4 179°; O2-C3-C4-C5 -62°; C3-C4-C5-C6 -177°; C4-C5-C6-C7 -178°; C3-N9-C10-C11 -72°	1.28
3	C1-O2-C3-C4 180°; O2-C3-C4-C5 -30°; C3-C4-C5-C6 -60°; C4-C5-C6-C7 167°; C3-N9-C10-C11 -82°	6.54
4	C1-O2-C3-C4 179°; O2-C3-C4-C5 54°; C3-C4-C5-C6 66°; C4-C5-C6-C7 -172°; C3-N9-C10-C11 -81°	6.95
5	C1-O2-C3-C4 -178°; O2-C3-C4-C5 83°; C3-C4-C5-C6 -180°; C4-C5-C6-C7 178°; C3-N9-C10-C11 167°	8.68